**Reaction enthalpies from bond strengths, calculated (isolated molecules, 298.15 K, bond dissociation enthalpies in kJ/mol, ±1.9 kJ/mol)**

NCC=NCC1CC1 + [H][H] → N=CCN + CC1CC1; broken N-C in NCC=NCC1CC1 305.2, H-H in [H][H] 435.4; formed N-H in N=CCN 378.4, C-H in CC1CC1 412.2; ΔH 740.6 - 790.6 = -50.0 kJ/mol

NCC=NCCN + F → NCCN=CCF + N; broken C-N in NCC=NCCN 313.5, F-H in F 570.3; formed C-F in NCCN=CCF 415.2, N-H in N 448.6; ΔH 883.8 - 863.8 = 20.0 kJ/mol